Computed bonds broken and formed (isolated molecules, 298.15 K, bond dissociation enthalpies in kJ/mol, ±2 kJ/mol)

CC(=O)NN1CC(Cl)CC1=O + Cl → CC(=O)Cl + NN1CC(Cl)CC1=O; broken C-N in CC(=O)NN1CC(Cl)CC1=O 317.3, Cl-H in Cl 431.1; formed C-Cl in CC(=O)Cl 352.4, N-H in NN1CC(Cl)CC1=O 346.7; ΔH 748.4 - 699.1 = 49.3 kJ/mol

CC(=O)NN1CC(N(C)C)CC1=O + [H][H] → CC=O + CN(C)C1CC(=O)N(N)C1; broken C-N in CC(=O)NN1CC(N(C)C)CC1=O 312.3, H-H in [H][H] 435.4; formed C-H in CC=O 372.9, N-H in CN(C)C1CC(=O)N(N)C1 343.9; ΔH 747.7 - 716.8 = 30.9 kJ/mol